## Isomers (computed, isolated molecules, 298.15 K)

### C7H12F3NO3S (±1 kJ/mol)

{"isomer": "NS(=O)(=O)[C@H]1CCC[C@@H](OC(F)(F)F)C1", "delta_h_relative_to_the_lowest_isomer_listed_kj_per_mol": 1.1}
{"isomer": "NS(=O)(=O)[C@H]1CCC[C@H](OC(F)(F)F)C1", "delta_h_relative_to_the_lowest_isomer_listed_kj_per_mol": 0.0}

### C9H17BrO (±0.9 kJ/mol)

{"isomer": "CC(C)[C@H]1CC[C@@H](O)[C@H](Br)C1", "delta_h_relative_to_the_lowest_isomer_listed_kj_per_mol": 5.4}
{"isomer": "CC(C)[C@H]1CC[C@H](O)[C@H](Br)C1", "delta_h_relative_to_the_lowest_isomer_listed_kj_per_mol": 3.6}
{"isomer": "CC(C)[C@H]1CC[C@@H](O)[C@@H](Br)C1", "delta_h_relative_to_the_lowest_isomer_listed_kj_per_mol": 1.8}
{"isomer": "CC(C)[C@H]1CC[C@H](O)[C@@H](Br)C1", "delta_h_relative_to_the_lowest_isomer_listed_kj_per_mol": 0.0}

### C11H14O2 (±1 kJ/mol)

{"isomer": "CC/C=C/OCOc1ccccc1", "delta_h_relative_to_the_lowest_isomer_listed_kj_per_mol": 3.3}
{"isomer": "CC/C=C\\OCOc1ccccc1", "delta_h_relative_to_the_lowest_isomer_listed_kj_per_mol": 0.0}

### C13H16O4 (±3 kJ/mol)

{"isomer": "COc1ccc([C@H](CC=O)COC(C)=O)cc1", "delta_h_relative_to_the_lowest_isomer_listed_kj_per_mol": 65.1}
{"isomer": "CC(=O)CCOC(=O)OCCc1ccccc1", "delta_h_relative_to_the_lowest_isomer_listed_kj_per_mol": 0.0}